Calculated proton affinities of OCSCO (gas phase, 298.15 K, ±1.7 kJ/mol)

| ion formed | atom | proton affinity (kJ/mol) |
| --- | --- | --- |
| OCSC[OH2+] | O | 814.9 |
| OC[SH+]CO | S | 807.9 |